**Calculated electron affinities of radicals (gas phase, 298.15 K, from a machine-learned potential, ±0.5 kcal/mol)**

radical: anion | electron affinity (kcal/mol)
O=C(O)[C](Cc1ccccc1)NC1SCCCC1C(=O)O: O=C(O)[C-](Cc1ccccc1)NC1SCCCC1C(=O)O | 37.6
O=C(O)[C]1CCCSC1NC(Cc1ccccc1)C(=O)O: O=C(O)[C-]1CCCSC1NC(Cc1ccccc1)C(=O)O | 47.4
CN(C)C1C[C](Br)C(=O)O1: CN(C)C1C[C-](Br)C(=O)O1 | 47.9
C=C[C](OC=N)S(C)(=O)=O: C=C[C-](OC=N)S(C)(=O)=O | 53.3
COC(O)([CH]C(=O)O)CS: COC(O)([CH-]C(=O)O)CS | 58.2
[CH2]S(=O)(=O)C(C=C)OC=N: C=CC(OC=N)S([CH2-])(=O)=O | 59.9
O=C(O)C(Cc1ccccc1)[N]C1SCCCC1C(=O)O: O=C(O)C(Cc1ccccc1)[N-]C1SCCCC1C(=O)O | 59.9
COC(O)(C[S])CC(=O)O: COC(O)(C[S-])CC(=O)O | 67.7
COc1nc(C([NH])=O)cs1: COc1nc(C([NH-])=O)cs1 | 69.5
Cc1cccc(S([NH])(=O)=O)c1: Cc1cccc(S([NH-])(=O)=O)c1 | 77.1
[O]C(=O)c1cccc(C=CCBr)c1: O=C([O-])c1cccc(C=CCBr)c1 | 87.5
COC(O)(CS)CC([O])=O: COC(O)(CS)CC(=O)[O-] | 93.8
[O]C(=O)C1CCCSC1NC(Cc1ccccc1)C(=O)O: O=C(O)C(Cc1ccccc1)NC1SCCCC1C(=O)[O-] | 100.7